**Calculated deprotonation enthalpies of C#CC1CCN(F)CC1 (gas phase, 298.15 K, from a machine-learned potential, ±0.5 kcal/mol)**

ion formed	atom	deprotonation enthalpy (kcal/mol)
[C-]#CC1CCN(F)CC1	C	371.9